Acidities, calculated (isolated molecules, 298.15 K, ±1.9 kJ/mol)

O=CCO[SiH2]B(O)O

| ion formed | atom | deprotonation enthalpy (kJ/mol) |
| --- | --- | --- |
| O=CCO[SiH2]B([O-])O | O | 1443.5 |
| O=C[CH-]O[SiH2]B(O)O | C | 1467.5 |

O=CCO[SiH2]CO

| ion formed | atom | deprotonation enthalpy (kJ/mol) |
| --- | --- | --- |
| O=C[CH-]O[SiH2]CO | C | 1438.1 |